## Vibrations, calculated (isolated molecules, harmonic)

### C#CCOc1cccc(C)c1, C10H10O

Frequencies (harmonic, cm-1): 27, 37, 79, 168, 212, 223, 252, 303, 346, 419, 450, 516, 554, 572, 626, 646, 682, 701, 735, 780, 874, 891, 911, 944, 982, 1014, 1017, 1041, 1064, 1093, 1124, 1186, 1196, 1282, 1295, 1331, 1351, 1404, 1417, 1472, 1497, 1499, 1510, 1530, 1636, 1663, 2178, 3040, 3041, 3107, 3120, 3129, 3178, 3189, 3196, 3222, 3462
Zero-point energy: 445.1 kJ/mol
Entropy at 298.15 K (vibrations below 60 cm^-1 counted as 60): 423.9 J/(mol K)
Rotational constants (GHz): 2.559, 0.635, 0.562

### C#C[C@H](C(=O)COC#N)C(=O)c1ncc(N(C=C)NC(F)(F)F)[nH]1, C13H10F3N5O3

Frequencies (harmonic, cm-1): 14, 27, 34, 42, 49, 53, 59, 85, 99, 112, 123, 135, 150, 155, 160, 204, 232, 247, 257, 270, 304, 332, 348, 358, 411, 446, 456, 486, 494, 505, 520, 556, 576, 583, 603, 617, 641, 657, 668, 671, 678, 690, 693, 721, 757, 773, 781, 810, 842, 863, 912, 919, 962, 981, 991, 1018, 1032, 1069, 1087, 1118, 1129, 1182, 1186, 1203, 1223, 1246, 1279, 1287, 1290, 1307, 1331, 1346, 1358, 1402, 1456, 1461, 1462, 1489, 1505, 1539, 1628, 1696, 1740, 1797, 2177, 2306, 3077, 3093, 3162, 3183, 3223, 3274, 3278, 3459, 3494, 3648
Zero-point energy: 606.2 kJ/mol
Entropy at 298.15 K (vibrations below 60 cm^-1 counted as 60): 673.1 J/(mol K)
Rotational constants (GHz): 0.424, 0.133, 0.112

### CC(C)(C)N1CC[C@H](c2ccccc2)C1, C14H21N

Frequencies (harmonic, cm-1): 24, 37, 43, 108, 156, 195, 210, 238, 260, 264, 276, 316, 326, 359, 366, 400, 412, 472, 480, 539, 555, 594, 624, 656, 715, 768, 784, 792, 854, 864, 904, 927, 929, 942, 948, 957, 986, 991, 1006, 1012, 1018, 1045, 1046, 1052, 1062, 1070, 1103, 1135, 1169, 1172, 1198, 1201, 1228, 1236, 1254, 1263, 1283, 1299, 1307, 1316, 1332, 1350, 1356, 1385, 1392, 1401, 1402, 1424, 1484, 1488, 1491, 1497, 1498, 1509, 1510, 1514, 1524, 1531, 1532, 1631, 1653, 2939, 2948, 3034, 3036, 3041, 3063, 3066, 3100, 3103, 3110, 3113, 3116, 3118, 3119, 3120, 3124, 3166, 3167, 3183, 3191, 3205
Zero-point energy: 847.7 kJ/mol
Entropy at 298.15 K (vibrations below 60 cm^-1 counted as 60): 495.5 J/(mol K)
Rotational constants (GHz): 1.362, 0.316, 0.295

### COC[C@H](O)/C=C/C(F)F, C6H10F2O2

Frequencies (harmonic, cm-1): 37, 68, 85, 106, 128, 179, 219, 238, 244, 325, 374, 428, 492, 524, 536, 640, 708, 854, 905, 963, 1000, 1004, 1034, 1094, 1107, 1162, 1180, 1187, 1196, 1232, 1238, 1270, 1299, 1323, 1362, 1392, 1406, 1423, 1451, 1481, 1502, 1507, 1522, 1741, 2988, 2991, 3005, 3039, 3064, 3086, 3147, 3181, 3207, 3815
Zero-point energy: 422.8 kJ/mol
Entropy at 298.15 K (vibrations below 60 cm^-1 counted as 60): 440.0 J/(mol K)
Rotational constants (GHz): 3.747, 0.456, 0.421

### COC[C@H](O)/C=C\C(F)F, C6H10F2O2

Frequencies (harmonic, cm-1): 20, 33, 86, 111, 127, 190, 237, 250, 295, 364, 382, 439, 454, 498, 573, 608, 740, 773, 888, 968, 1004, 1020, 1065, 1075, 1105, 1125, 1166, 1186, 1195, 1232, 1254, 1281, 1290, 1345, 1368, 1393, 1414, 1447, 1479, 1482, 1502, 1508, 1523, 1739, 2990, 2995, 3007, 3043, 3068, 3149, 3149, 3176, 3213, 3799
Zero-point energy: 423.6 kJ/mol
Entropy at 298.15 K (vibrations below 60 cm^-1 counted as 60): 437.0 J/(mol K)
Rotational constants (GHz): 3.040, 0.523, 0.512

### CC(=O)Nc1ncc([N+](=O)[O-])cn1, C6H6N4O3

Frequencies (harmonic, cm-1): 42, 50, 65, 127, 134, 206, 239, 278, 315, 349, 417, 497, 511, 518, 566, 571, 651, 726, 736, 751, 820, 822, 868, 965, 995, 1007, 1034, 1044, 1066, 1177, 1224, 1266, 1308, 1362, 1385, 1415, 1418, 1458, 1471, 1482, 1546, 1582, 1639, 1640, 1777, 3072, 3150, 3181, 3214, 3214, 3594
Zero-point energy: 352.6 kJ/mol
Entropy at 298.15 K (vibrations below 60 cm^-1 counted as 60): 444.0 J/(mol K)
Rotational constants (GHz): 2.746, 0.375, 0.331